Computed conformers (isolated molecules, atoms numbered as in the SMILES, hydrogens last, machine-learned potential, ±0.004 eV)

**COc1nnoc1S(=O)(=O)c1cc(N)nnc1NC(C)(C)C**

conformer	shape	energy above the lowest (eV)
1	C1-O2-C3-N4 0°; O6-C7-S8-O9 -41°; C7-S8-C11-C12 -110°; C12-C13-N14-H27 35°; N16-C17-N18-C19 -8°; hydrogen bond N18-H···O10 2.11 Å	0.000
2	C1-O2-C3-N4 2°; O6-C7-S8-O9 133°; C7-S8-C11-C12 -109°; C12-C13-N14-H27 -169°; N16-C17-N18-C19 -4°; hydrogen bond N18-H···O10 2.11 Å	0.034
3	C1-O2-C3-N4 5°; O6-C7-S8-O9 130°; C7-S8-C11-C12 -111°; C12-C13-N14-H27 -169°; N16-C17-N18-C19 -2°; hydrogen bond N18-H···O10 2.13 Å	0.034
4	C1-O2-C3-N4 -4°; O6-C7-S8-O9 5°; C7-S8-C11-C12 110°; C12-C13-N14-H27 39°; N16-C17-N18-C19 0°; hydrogen bond N18-H···O9 2.13 Å	0.035
5	C1-O2-C3-N4 2°; O6-C7-S8-O9 -5°; C7-S8-C11-C12 110°; C12-C13-N14-H27 -166°; N16-C17-N18-C19 2°; hydrogen bond N18-H···O9 2.12 Å	0.043

**COc1ccc(/C=C/C=C\C(F)F)cc1**

conformer	shape	energy above the lowest (eV)
1	C1-O2-C3-C4 -179°; C5-C6-C7-C8 1°; C7-C8-C9-C10 -180°; C9-C10-C11-F12 120°	0.000
2	C1-O2-C3-C4 180°; C5-C6-C7-C8 -173°; C7-C8-C9-C10 -179°; C9-C10-C11-F12 122°	0.009
3	C1-O2-C3-C4 -180°; C5-C6-C7-C8 10°; C7-C8-C9-C10 38°; C9-C10-C11-F12 145°	0.081

**COc1ccc(/C=C\C=C/C(F)F)cc1**

conformer	shape	energy above the lowest (eV)
1	C1-O2-C3-C4 -179°; C5-C6-C7-C8 143°; C7-C8-C9-C10 168°; C9-C10-C11-F12 121°	0.000
2	C1-O2-C3-C4 -180°; C5-C6-C7-C8 -142°; C7-C8-C9-C10 55°; C9-C10-C11-F12 122°	0.110

**COc1ccc(/C=C\C=C\C(F)F)cc1**

conformer	shape	energy above the lowest (eV)
1	C1-O2-C3-C4 180°; C5-C6-C7-C8 40°; C7-C8-C9-C10 -175°; C9-C10-C11-F12 121°	0.000
2	C1-O2-C3-C4 179°; C5-C6-C7-C8 144°; C7-C8-C9-C10 174°; C9-C10-C11-F12 127°	0.025
3	C1-O2-C3-C4 179°; C5-C6-C7-C8 37°; C7-C8-C9-C10 -174°; C9-C10-C11-F12 -9°	0.032